**Conformers, computed (isolated molecules, atoms numbered as in the SMILES, hydrogens last, machine-learned potential, ±0.4 kJ/mol)**

CS(=O)(=O)[C@H]1CCNC[C@@H]1CNc1csnn1:

| conformer | shape | relative energy (kJ/mol) |
| --- | --- | --- |
| 1 | C1-S2-C5-C6 46°; C9-C10-C11-N12 -74°; C10-C11-N12-C13 117°; C11-N12-C13-C14 155°; S2 on C5 equatorial; C11 on C10 equatorial; hydrogen bond N12-H···O4 2.26 Å | 0.00 |
| 2 | C1-S2-C5-C6 -73°; C9-C10-C11-N12 150°; C10-C11-N12-C13 -63°; C11-N12-C13-C14 -23°; S2 on C5 equatorial; C11 on C10 equatorial; hydrogen bond N12-H···O3 2.08 Å | 0.38 |
| 3 | C1-S2-C5-C6 49°; C9-C10-C11-N12 149°; C10-C11-N12-C13 -60°; C11-N12-C13-C14 160°; S2 on C5 equatorial; C11 on C10 equatorial; hydrogen bond N12-H···O3 2.11 Å | 0.84 |
| 4 | C1-S2-C5-C6 -75°; C9-C10-C11-N12 -72°; C10-C11-N12-C13 114°; C11-N12-C13-C14 -23°; S2 on C5 equatorial; C11 on C10 equatorial | 4.21 |

CS(=O)(=O)[C@H]1CCNN1:

| conformer | shape | relative energy (kJ/mol) |
| --- | --- | --- |
| 1 | C1-S2-C5-C6 -175° | 0.00 |
| 2 | C1-S2-C5-C6 176° | 12.79 |
| 3 | C1-S2-C5-C6 87° | 18.07 |
| 4 | C1-S2-C5-C6 -48° | 22.94 |